Computed geometry (gas phase, Å, at the energy minimum)

CC(C)(C)c1cccc2cc(Cl)[nH]c12, C12H14ClN:

28
CC(C)(C)c1cccc2cc(Cl)[nH]c12 C12H14ClN
C 0.131 0.307 0.432
C 2.022 -0.761 -0.820
C -0.942 -0.545 0.110
H 0.837 1.569 2.004
H 2.844 -0.584 -1.515
H 1.877 2.494 0.279
C 0.051 0.901 1.686
H -0.611 -1.347 -1.850
H -3.848 -2.096 0.710
C 1.292 0.556 -0.525
H 3.126 1.666 -0.649
C -1.016 0.676 2.572
H 2.752 1.128 0.988
C -2.366 -1.965 -0.876
N -1.184 -1.287 -1.031
H -2.879 -0.336 2.919
C 2.318 1.520 0.068
H 2.433 -1.178 0.099
H 0.299 2.142 -1.620
H 1.608 1.355 -2.511
Cl -2.923 -2.968 -2.138
C -2.058 -0.163 2.238
H 1.373 -1.519 -1.257
H 0.045 0.561 -2.340
C -2.922 -1.698 0.336
H -1.012 1.175 3.531
C 0.776 1.184 -1.826
C -2.025 -0.788 0.986

Rotational constants (GHz): 0.942, 0.452, 0.327

C[Si](C)(C)c1nnncc1C#CN1[C@H]2CCC[C@H]21, C13H18N4Si:

36
C[Si](C)(C)c1nnncc1C#CN1[C@H]2CCC[C@H]21 C13H18N4Si
C -3.070 -0.742 -1.517
H 1.301 2.749 0.476
H 1.806 -0.089 1.564
C 0.158 3.390 -2.618
H 1.065 3.978 -2.470
H -1.264 -2.566 2.676
H 1.471 0.394 -3.086
H 2.374 -0.845 3.047
H 2.544 1.305 -2.025
N -2.398 1.657 -2.459
C -1.460 0.965 -1.781
C 1.635 -0.921 2.248
C -1.772 -0.304 -1.271
C 0.324 2.318 0.251
H -0.048 -2.800 3.926
Si 0.197 1.867 -1.557
N 0.803 -2.677 0.592
H 1.691 -0.118 -1.414
H 2.807 -2.629 1.358
N -3.613 1.173 -2.656
H -0.437 3.051 0.519
C -0.080 -1.827 0.051
H 0.831 -4.227 2.078
C 1.816 -2.259 1.577
H 0.147 -0.431 3.776
H 0.090 3.128 -3.674
C 1.604 0.751 -2.064
H -3.416 -1.705 -1.165
C 0.200 -0.931 2.812
C -0.212 -2.413 2.919
C 0.704 -3.158 1.982
C -0.851 -1.109 -0.550
N -3.959 -0.018 -2.190
H 0.187 1.443 0.887
H -0.472 -0.408 2.138
H -0.704 4.010 -2.379

Rotational constants (GHz): 0.593, 0.257, 0.207

N#CCNC(=O)[C@H](N)C(F)F, C5H7F2N3O:

18
N#CCNC(=O)[C@H](N)C(F)F C5H7F2N3O
F -2.914 0.882 1.800
H -2.288 -1.543 0.590
C 2.119 -0.136 -1.335
H 2.456 0.850 -1.021
O 0.972 1.384 0.701
C 3.099 -1.140 -0.891
N 0.819 -0.354 -0.757
F -2.237 1.717 -0.101
H -0.736 -0.445 1.818
H 2.065 -0.160 -2.422
N 3.851 -1.948 -0.551
C 0.374 0.421 0.258
C -1.806 1.226 1.095
N -1.635 -1.015 0.030
H -2.169 -0.564 -0.704
H 0.270 -1.172 -0.973
H -1.272 2.011 1.620
C -0.968 -0.014 0.843

Rotational constants (GHz): 2.749, 0.499, 0.477

N[C@H](CF)CCl, C3H7ClFN:

13
N[C@H](CF)CCl C3H7ClFN
H 0.105 0.036 2.046
H -1.494 -0.301 0.187
H 0.002 -1.629 -1.331
C 0.361 -1.190 -0.405
C -0.477 0.029 -0.035
Cl 0.260 -2.470 0.839
H -0.566 1.582 1.440
C 0.049 0.718 1.201
H 1.408 -0.922 -0.509
N -0.529 1.003 -1.116
H 0.393 1.384 -1.285
H -0.850 0.579 -1.976
F 1.339 1.180 0.944

Rotational constants (GHz): 4.284, 1.750, 1.420